# Calculated isomers (gas phase, 298.15 K, machine-learned potential, ±0.2 kcal/mol)

## C10H17BrOS2

| isomer | enthalpy above the lowest of these (kcal/mol) |
| --- | --- |
| C[C@H]1CC[C@H](C)S[C@]2(Br)COS[C@@H]2C1 | 0.0 |
| C[C@H]1CC[C@H](C)S[C@]2(Br)COS[C@H]2C1 | 2.1 |
| C[C@H]1CC[C@H](C)S[C@@]2(Br)COS[C@H]2C1 | 2.5 |
| C[C@H]1CC[C@@H](C)S[C@]2(Br)COS[C@H]2C1 | 3.3 |

## C12H17N5O3S

| isomer | enthalpy above the lowest of these (kcal/mol) |
| --- | --- |
| C=CO[C@]1(/C=C/n2cnnn2)CSC[C@@H](C)C[C@H]1[N+](=O)[O-] | 0.0 |
| C=CO[C@]1(/C=C/n2cnnn2)CSC[C@H](C)C[C@H]1[N+](=O)[O-] | 1.1 |
| C=CO[C@]1(/C=C/n2cnnn2)CSC[C@H](C)C[C@@H]1[N+](=O)[O-] | 1.6 |
| C=CO[C@]1(/C=C/n2cnnn2)CSC[C@@H](C)C[C@@H]1[N+](=O)[O-] | 1.8 |

## C6H11ClO

| isomer | enthalpy above the lowest of these (kcal/mol) |
| --- | --- |
| C/C(=C\CCO)CCl | 0.0 |
| C/C(=C/CCO)CCl | 0.2 |

## C9H19N

| isomer | enthalpy above the lowest of these (kcal/mol) |
| --- | --- |
| CN(C)/C=C/CC(C)(C)C | 0.0 |
| CN(C)/C=C\CC(C)(C)C | 4.1 |